Calculated enthalpies of homolysis (isolated molecules, 298.15 K, from a machine-learned potential, ±0.5 kcal/mol):

COC(=O)N1CCC1N

{"bond": "N-H", "radicals_formed": "COC(=O)N1CCC1[NH] + [H]", "enthalpy_of_homolysis_kcal_per_mol": 103.2}
{"bond": "C-H", "radicals_formed": "COC(=O)N1C[CH]C1N + [H]", "enthalpy_of_homolysis_kcal_per_mol": 102.9}
{"bond": "C-O", "radicals_formed": "C[O] + NC1CCN1[C]=O", "enthalpy_of_homolysis_kcal_per_mol": 99.3}
{"bond": "C-H", "radicals_formed": "[CH2]OC(=O)N1CCC1N + [H]", "enthalpy_of_homolysis_kcal_per_mol": 99.1}
{"bond": "C-N", "radicals_formed": "CO[C]=O + NC1CC[N]1", "enthalpy_of_homolysis_kcal_per_mol": 99.0}
{"bond": "C-H", "radicals_formed": "COC(=O)N1[CH]CC1N + [H]", "enthalpy_of_homolysis_kcal_per_mol": 95.7}
{"bond": "C-H", "radicals_formed": "COC(=O)N1CC[C]1N + [H]", "enthalpy_of_homolysis_kcal_per_mol": 94.1}
{"bond": "C-N", "radicals_formed": "COC(=O)N1[CH]CC1 + [NH2]", "enthalpy_of_homolysis_kcal_per_mol": 89.3}
{"bond": "C-O", "radicals_formed": "[CH3] + NC1CCN1C([O])=O", "enthalpy_of_homolysis_kcal_per_mol": 87.2}

COC(=O)N1CCCC(C(=O)O)C1

{"bond": "O-H", "radicals_formed": "COC(=O)N1CCCC(C([O])=O)C1 + [H]", "enthalpy_of_homolysis_kcal_per_mol": 110.2}
{"bond": "C-O", "radicals_formed": "COC(=O)N1CCCC([C]=O)C1 + [OH]", "enthalpy_of_homolysis_kcal_per_mol": 109.3}
{"bond": "C-H", "radicals_formed": "COC(=O)N1C[CH]CC(C(=O)O)C1 + [H]", "enthalpy_of_homolysis_kcal_per_mol": 100.6}
{"bond": "C-H", "radicals_formed": "COC(=O)N1CC[CH]C(C(=O)O)C1 + [H]", "enthalpy_of_homolysis_kcal_per_mol": 99.7}
{"bond": "C-H", "radicals_formed": "[CH2]OC(=O)N1CCCC(C(=O)O)C1 + [H]", "enthalpy_of_homolysis_kcal_per_mol": 99.3}
{"bond": "C-O", "radicals_formed": "C[O] + O=[C]N1CCCC(C(=O)O)C1", "enthalpy_of_homolysis_kcal_per_mol": 97.9}
{"bond": "C-N", "radicals_formed": "CO[C]=O + O=C(O)C1CCC[N]C1", "enthalpy_of_homolysis_kcal_per_mol": 97.6}
{"bond": "C-H", "radicals_formed": "COC(=O)N1[CH]CCC(C(=O)O)C1 + [H]", "enthalpy_of_homolysis_kcal_per_mol": 94.2}
{"bond": "C-H", "radicals_formed": "COC(=O)N1[CH]C(C(=O)O)CCC1 + [H]", "enthalpy_of_homolysis_kcal_per_mol": 94.0}
{"bond": "C-H", "radicals_formed": "COC(=O)N1CCC[C](C(=O)O)C1 + [H]", "enthalpy_of_homolysis_kcal_per_mol": 92.7}
{"bond": "C-C", "radicals_formed": "COC(=O)N1C[CH]CCC1 + O=[C]O", "enthalpy_of_homolysis_kcal_per_mol": 92.6}
{"bond": "C-O", "radicals_formed": "[CH3] + [O]C(=O)N1CCCC(C(=O)O)C1", "enthalpy_of_homolysis_kcal_per_mol": 85.3}

COC(=O)N1CCOC1

{"bond": "C-O", "radicals_formed": "C[O] + O=[C]N1CCOC1", "enthalpy_of_homolysis_kcal_per_mol": 99.4}
{"bond": "C-H", "radicals_formed": "[CH2]OC(=O)N1CCOC1 + [H]", "enthalpy_of_homolysis_kcal_per_mol": 99.3}
{"bond": "C-H", "radicals_formed": "COC(=O)N1C[CH]OC1 + [H]", "enthalpy_of_homolysis_kcal_per_mol": 95.8}
{"bond": "C-H", "radicals_formed": "COC(=O)N1[CH]COC1 + [H]", "enthalpy_of_homolysis_kcal_per_mol": 93.9}
{"bond": "C-N", "radicals_formed": "CO[C]=O + C1COC[N]1", "enthalpy_of_homolysis_kcal_per_mol": 92.5}
{"bond": "C-H", "radicals_formed": "COC(=O)N1[CH]OCC1 + [H]", "enthalpy_of_homolysis_kcal_per_mol": 92.3}
{"bond": "C-O", "radicals_formed": "[CH3] + [O]C(=O)N1CCOC1", "enthalpy_of_homolysis_kcal_per_mol": 86.9}